Conformers, computed (gas phase, atoms numbered as in the SMILES, hydrogens last, ±0.1 kcal/mol):

CCS(=O)(=O)NC

conformer: shape | relative energy (kcal/mol)
1: C1-C2-S3-O4 179°; C2-S3-N6-C7 -95° | 0.00
2: C1-C2-S3-O4 62°; C2-S3-N6-C7 -97° | 0.24
3: C1-C2-S3-O4 54°; C2-S3-N6-C7 109° | 0.26
4: C1-C2-S3-O4 68°; C2-S3-N6-C7 67° | 0.67

N#C/C=N/OC(=O)Cc1ccc(N)cc1

1: C3-N4-O5-C6 -174°; N4-O5-C6-O7 -177°; O5-C6-C8-C9 73°; C6-C8-C9-C10 59°; C11-C12-N13-H21 -157° | 0.00
2: C3-N4-O5-C6 -173°; N4-O5-C6-O7 -175°; O5-C6-C8-C9 73°; C6-C8-C9-C10 62°; C11-C12-N13-H21 157° | 0.01
3: C3-N4-O5-C6 -180°; N4-O5-C6-O7 4°; O5-C6-C8-C9 81°; C6-C8-C9-C10 66°; C11-C12-N13-H21 -26° | 0.43
4: C3-N4-O5-C6 179°; N4-O5-C6-O7 3°; O5-C6-C8-C9 79°; C6-C8-C9-C10 -108°; C11-C12-N13-H21 -26° | 0.48
5: C3-N4-O5-C6 -179°; N4-O5-C6-O7 -4°; O5-C6-C8-C9 -79°; C6-C8-C9-C10 113°; C11-C12-N13-H21 26° | 0.49

N#C[C@@H]1N[C@H]2CCCN[C@@H]2[C@@H]1S[C@H]1CCC[C@@H](O)O1

1: C10-C11-S12-C13 148°; C11-S12-C13-C14 176°; C16-C17-O18-H40 53° | 0.00
2: C10-C11-S12-C13 169°; C11-S12-C13-C14 164°; C16-C17-O18-H40 162° | 2.44
3: C10-C11-S12-C13 -43°; C11-S12-C13-C14 168°; C16-C17-O18-H40 57°; hydrogen bond O18-H···N1 2.05 Å | 2.55
4: C10-C11-S12-C13 163°; C11-S12-C13-C14 -73°; C16-C17-O18-H40 179° | 4.58
5: C10-C11-S12-C13 105°; C11-S12-C13-C14 169°; C16-C17-O18-H40 175°; hydrogen bond N9-H···O19 2.10 Å | 4.63

N#C[C@@H]1N[C@H]2CCCN[C@@H]2[C@H]1S[C@@H]1CCC[C@@H](O)O1

1: C10-C11-S12-C13 54°; C11-S12-C13-C14 -177°; C16-C17-O18-H40 164°; hydrogen bond O18-H···N4 2.09 Å | 0.00
2: C10-C11-S12-C13 -175°; C11-S12-C13-C14 172°; C16-C17-O18-H40 -179°; hydrogen bond O18-H···N1 2.23 Å | 2.02
3: C10-C11-S12-C13 43°; C11-S12-C13-C14 56°; C16-C17-O18-H40 31°; N4 on C5 equatorial; C11 on C10 equatorial; S12 on C13 equatorial; O18 on C17 axial | 4.76

CCC(=O)N(C)CC(N)=O

1: C1-C2-C3-O4 -8°; C2-C3-N5-C6 11°; C3-N5-C7-C8 -86°; N5-C7-C8-N9 78°; C7-C8-N9-H21 -172°; hydrogen bond N9-H···O4 2.06 Å | 0.00
2: C1-C2-C3-O4 90°; C2-C3-N5-C6 11°; C3-N5-C7-C8 -86°; N5-C7-C8-N9 78°; C7-C8-N9-H21 -9°; hydrogen bond N9-H···O4 2.04 Å | 0.55
3: C1-C2-C3-O4 105°; C2-C3-N5-C6 -11°; C3-N5-C7-C8 87°; N5-C7-C8-N9 -75°; C7-C8-N9-H21 7°; hydrogen bond N9-H···O4 2.05 Å | 0.84

CC(=O)O[C@@H]1CCC=C1c1ccc(F)cc1

1: C1-C2-O4-C5 180°; C2-O4-C5-C6 -82°; C8-C9-C10-C11 -165° | 0.00
2: C1-C2-O4-C5 179°; C2-O4-C5-C6 -125°; C8-C9-C10-C11 -11° | 0.01
3: C1-C2-O4-C5 -179°; C2-O4-C5-C6 -79°; C8-C9-C10-C11 38° | 1.47
4: C1-C2-O4-C5 174°; C2-O4-C5-C6 57°; C8-C9-C10-C11 -5° | 1.66
5: C1-C2-O4-C5 174°; C2-O4-C5-C6 69°; C8-C9-C10-C11 155° | 2.43